Calculated positions (Å), relaxed molecules. Atoms in the order of the SMILES, hydrogens last

atom,x (Å),y (Å),z (Å)
F1,1.547,-0.258,-3.042
C2,1.091,0.809,-2.376
F3,-0.154,1.030,-2.819
F4,1.838,1.848,-2.698
O5,1.141,0.648,-1.048
C6,0.327,-0.432,-0.541
C7,0.652,-0.578,0.905
C8,-0.183,-0.361,1.923
C9,-1.588,0.117,1.821
Cl10,-2.724,-1.197,2.276
H11,-0.721,-0.201,-0.719
H12,0.581,-1.345,-1.079
H13,1.663,-0.898,1.122
H14,0.171,-0.546,2.928
H15,-1.775,0.926,2.521
H16,-1.866,0.439,0.826

SMILES: FC(F)(F)OC/C=C\CCl

---

atom,x (Å),y (Å),z (Å)
C1,-1.663,-2.534,-2.329
C2,-0.896,-1.573,-1.464
C3,0.001,-0.667,-2.033
C4,0.724,0.211,-1.239
C5,0.563,0.215,0.147
C6,1.316,1.204,0.975
C7,1.335,1.025,2.508
O8,1.669,0.166,3.273
N9,0.821,2.288,2.691
C10,0.664,2.590,1.298
Cl11,-1.029,2.793,0.778
C12,-0.329,-0.686,0.719
C13,-1.046,-1.569,-0.081
H14,-0.998,-3.282,-2.761
H15,-2.150,-2.013,-3.153
H16,-2.426,-3.054,-1.755
H17,0.135,-0.653,-3.107
H18,1.418,0.903,-1.700
H19,2.327,1.346,0.593
H20,0.558,2.798,3.518
H21,1.192,3.471,0.948
H22,-0.456,-0.712,1.792
H23,-1.733,-2.266,0.382

SMILES: Cc1ccc([C@@H]2C(=O)N[C@@H]2Cl)cc1

---

atom,x (Å),y (Å),z (Å)
C1,-2.139,-0.895,-2.333
O2,-2.073,-0.413,-0.984
C3,-1.246,-1.093,-0.200
O4,-0.579,-2.036,-0.551
C5,-1.212,-0.581,1.218
S6,-2.558,-0.155,1.999
C7,0.172,-0.584,1.817
C8,1.056,0.367,1.089
C9,2.026,0.207,0.154
C10,2.467,1.524,-0.196
C11,1.724,2.377,0.548
O12,0.854,1.692,1.338
H13,-2.500,-1.920,-2.345
H14,-1.155,-0.855,-2.792
H15,-2.831,-0.235,-2.840
H16,0.104,-0.325,2.871
H17,0.588,-1.585,1.710
H18,2.374,-0.733,-0.235
H19,3.233,1.795,-0.901
H20,1.694,3.446,0.638

SMILES: COC(=O)C(=S)Cc1ccco1